## Enthalpies of homolysis of CS(=O)(=O)CC=CCCN, calculated (gas phase, 298.15 K, ±2 kJ/mol)

{"bond": "C-S", "radicals_formed": "C[S](=O)=O + [CH2]C=CCCN", "enthalpy_of_homolysis_kj_per_mol": 251}
{"bond": "C-C", "radicals_formed": "[CH2]C=CCS(C)(=O)=O + [CH2]N", "enthalpy_of_homolysis_kj_per_mol": 290}
{"bond": "C-S", "radicals_formed": "[CH3] + NCCC=CC[S](=O)=O", "enthalpy_of_homolysis_kj_per_mol": 303}
{"bond": "C-N", "radicals_formed": "[CH2]CC=CCS(C)(=O)=O + [NH2]", "enthalpy_of_homolysis_kj_per_mol": 367}
{"bond": "C-H", "radicals_formed": "CS(=O)(=O)CC=C[CH]CN + [H]", "enthalpy_of_homolysis_kj_per_mol": 367}
{"bond": "C-H", "radicals_formed": "CS(=O)(=O)[CH]C=CCCN + [H]", "enthalpy_of_homolysis_kj_per_mol": 372}
{"bond": "C-H", "radicals_formed": "CS(=O)(=O)CC=CC[CH]N + [H]", "enthalpy_of_homolysis_kj_per_mol": 392}
{"bond": "N-H", "radicals_formed": "CS(=O)(=O)CC=CCC[NH] + [H]", "enthalpy_of_homolysis_kj_per_mol": 427}
{"bond": "C-C", "radicals_formed": "[CH]=CCS(C)(=O)=O + [CH2]CN", "enthalpy_of_homolysis_kj_per_mol": 435}
{"bond": "C-H", "radicals_formed": "[CH2]S(=O)(=O)CC=CCCN + [H]", "enthalpy_of_homolysis_kj_per_mol": 440}
{"bond": "C-C", "radicals_formed": "[CH2]S(C)(=O)=O + [CH]=CCCN", "enthalpy_of_homolysis_kj_per_mol": 446}
{"bond": "C-H", "radicals_formed": "CS(=O)(=O)CC=[C]CCN + [H]", "enthalpy_of_homolysis_kj_per_mol": 456}
{"bond": "C-H", "radicals_formed": "CS(=O)(=O)C[C]=CCCN + [H]", "enthalpy_of_homolysis_kj_per_mol": 457}